Calculated reaction thermochemistry (isolated molecules, 298.15 K, machine-learned potential, ±0.6 kcal/mol)

{"reaction": "O=C(O)C1NC1S + CN ⇌ CNC(=O)C1NC1S + O", "heat_of_reaction_kcal_per_mol": -8.2}
{"reaction": "O=C(O)C1NC1S + CO ⇌ COC(=O)C1NC1S + O", "heat_of_reaction_kcal_per_mol": -5.3}
{"reaction": "O=C(O)C1NC1S + ClCl ⇌ O=C(O)C1NC1(S)Cl + Cl", "heat_of_reaction_kcal_per_mol": -26.0}
{"reaction": "O=C(O)C1NC1S ⇌ SC1CN1 + O=C=O", "heat_of_reaction_kcal_per_mol": -4.9}
{"reaction": "O=C(O)C1NC1S + C ⇌ CC1NC1S + O=CO", "heat_of_reaction_kcal_per_mol": 7.5}
{"reaction": "O=C(O)C1NC1S + ClCl ⇌ O=C(O)C1(Cl)NC1S + Cl", "heat_of_reaction_kcal_per_mol": -25.1}